**Reaction enthalpies from bond strengths, calculated (isolated molecules, 298.15 K, bond dissociation enthalpies in kcal/mol, machine-learned potential, ±0.5 kcal/mol)**

C=Cc1ccnc(CN)n1 + Cl → NCc1nccc(Cl)n1 + C=C: ΔH 12.6 kcal/mol
  broken: C-C in C=Cc1ccnc(CN)n1 112.1, Cl-H in Cl 103.0
  formed: C-Cl in NCc1nccc(Cl)n1 92.0, C-H in C=C 110.5

C=Cc1ccnc(F)n1 + BrBr → C=CBr + Fc1nccc(Br)n1: ΔH 3.2 kcal/mol
  broken: C-C in C=Cc1ccnc(F)n1 114.1, Br-Br in BrBr 46.0
  formed: C-Br in C=CBr 79.8, C-Br in Fc1nccc(Br)n1 77.1